Bond lengths and angles, calculated (isolated molecules, atoms numbered as in the SMILES, hydrogens last)

**COc1ccc(C(=O)O)nn1**

bond     length (Å)
C1-O2    1.432
O2-C3    1.333
C3:C4    1.410
C4:C5    1.364
C5:C6    1.404
C6-C7    1.500
C7=O8    1.201
C7-O9    1.333
C6:N10   1.318
N10:N11  1.336
N11:C3   1.322

angle       value (degrees)
C1-O2-C3    116.5
O2-C3-C4    116.7
O2-C3-N11   119.1
C4-C3-N11   124.2
C3-C4-C5    116.8
C4-C5-C6    116.8
C5-C6-C7    121.1
C5-C6-N10   123.4
C7-C6-N10   115.5
C6-C7-O8    122.4
C6-C7-O9    114.3
O8-C7-O9    123.3
C6-N10-N11  120.5
N10-N11-C3  118.3

**COc1ccc(CN)nn1**

bond    length (Å)
C1-O2   1.428
O2-C3   1.342
C3:C4   1.408
C4:C5   1.363
C5:C6   1.410
C6-C7   1.503
C7-N8   1.463
C6:N9   1.320
N9:N10  1.348
N10:C3  1.314

angle      value (degrees)
C1-O2-C3   116.1
O2-C3-C4   116.6
O2-C3-N10  119.4
C4-C3-N10  124.0
C3-C4-C5   116.4
C4-C5-C6   117.8
C5-C6-C7   120.9
C5-C6-N9   122.6
C7-C6-N9   116.5
C6-C7-N8   110.2
C6-N9-N10  119.9
N9-N10-C3  119.2

**COc1ccc(CO)nn1**

bond    length (Å)
C1-O2   1.430
O2-C3   1.339
C3:C4   1.411
C4:C5   1.362
C5:C6   1.410
C6-C7   1.507
C7-O8   1.401
C6:N9   1.314
N9:N10  1.347
N10:C3  1.313

angle      value (degrees)
C1-O2-C3   116.2
O2-C3-C4   116.5
O2-C3-N10  119.6
C4-C3-N10  124.0
C3-C4-C5   116.6
C4-C5-C6   117.7
C5-C6-C7   121.7
C5-C6-N9   122.4
C7-C6-N9   115.9
C6-C7-O8   112.4
C6-N9-N10  120.8
N9-N10-C3  118.6